Computed electron affinities of radicals (gas phase, 298.15 K, from a machine-learned potential, ±0.02 eV)

radical,anion,electron affinity (eV)
COC(=O)C[C](C)S(C)(=O)=O,COC(=O)C[C-](C)S(C)(=O)=O,2.030
COC(=O)[CH]C(C)S(C)(=O)=O,COC(=O)[CH-]C(C)S(C)(=O)=O,2.480